Conformers of C[Si](C)(C)ONc1ccc2c(c1)CCN2, computed (gas phase, atoms numbered as in the SMILES, hydrogens last, ±0.1 kcal/mol)

{"conformer": "1", "shape": "C1-Si2-O5-N6 -179°; Si2-O5-N6-C7 124°; O5-N6-C7-C8 161°", "relative_energy_kcal_per_mol": 0.00}
{"conformer": "2", "shape": "C1-Si2-O5-N6 62°; Si2-O5-N6-C7 121°; O5-N6-C7-C8 -17°", "relative_energy_kcal_per_mol": 0.08}
{"conformer": "3", "shape": "C1-Si2-O5-N6 -179°; Si2-O5-N6-C7 121°; O5-N6-C7-C8 -18°", "relative_energy_kcal_per_mol": 0.08}